Calculated conformers (isolated molecules, atoms numbered as in the SMILES, hydrogens last, ±0.1 kcal/mol):

NC[C@H]1O[C@@H]1F:

| conformer | shape | ΔE (kcal/mol) |
| --- | --- | --- |
| 1 | H7-N1-C2-C3 -65°; N1-C2-C3-O4 77° | 0.00 |
| 2 | H7-N1-C2-C3 -56°; N1-C2-C3-O4 69° | 0.03 |
| 3 | H7-N1-C2-C3 55°; N1-C2-C3-O4 -166° | 0.74 |
| 4 | H7-N1-C2-C3 73°; N1-C2-C3-O4 -168° | 0.77 |
| 5 | H7-N1-C2-C3 174°; N1-C2-C3-O4 -168° | 1.44 |

12
NC[C@H]1O[C@@H]1F conformer 1, 0.00 kcal/mol
N 1.106 1.496 -0.497
C 0.311 0.314 -0.807
C 0.176 -0.514 0.429
O -0.787 -0.018 1.411
C -1.042 -1.221 0.778
F -0.957 -2.316 1.568
H 0.607 2.080 0.161
H 1.261 2.050 -1.327
H 0.841 -0.272 -1.559
H -0.689 0.534 -1.195
H 1.094 -0.862 0.888
H -1.921 -1.272 0.149

12
NC[C@H]1O[C@@H]1F conformer 2, 0.03 kcal/mol
N 1.298 -1.485 0.331
C 0.828 -0.341 -0.436
C -0.594 0.050 -0.153
O -0.825 0.624 1.169
C -1.013 1.424 0.056
F -2.296 1.767 -0.196
H 1.177 -1.302 1.319
H 0.748 -2.307 0.117
H 1.478 0.506 -0.219
H 0.930 -0.565 -1.499
H -1.372 -0.650 -0.440
H -0.359 2.280 -0.051

12
NC[C@H]1O[C@@H]1F conformer 3, 0.74 kcal/mol
N -0.100 -1.607 -1.035
C 0.256 -0.984 0.231
C -0.390 0.355 0.456
O 0.159 1.171 1.530
C 0.308 1.607 0.226
F -0.405 2.712 -0.095
H 0.105 -0.989 -1.810
H -1.089 -1.813 -1.072
H 1.338 -0.868 0.282
H -0.027 -1.657 1.040
H -1.474 0.395 0.405
H 1.318 1.677 -0.158

12
NC[C@H]1O[C@@H]1F conformer 4, 0.77 kcal/mol
N 0.279 -0.314 1.776
C 0.802 0.185 0.510
C -0.348 0.598 -0.359
O -0.028 0.873 -1.751
C -0.824 -0.221 -1.461
F -2.113 -0.115 -1.855
H -0.145 -1.224 1.654
H 1.021 -0.420 2.452
H 1.414 1.064 0.713
H 1.426 -0.524 -0.045
H -1.056 1.295 0.072
H -0.426 -1.197 -1.706

O=C(O)COC(=O)CS:

| conformer | shape | ΔE (kcal/mol) |
| --- | --- | --- |
| 1 | O1-C2-O3-H10 0°; O1-C2-C4-O5 3°; C2-C4-O5-C6 73°; C4-O5-C6-O7 7°; O5-C6-C8-S9 -153° | 0.00 |
| 2 | O1-C2-O3-H10 0°; O1-C2-C4-O5 -3°; C2-C4-O5-C6 -75°; C4-O5-C6-O7 -3°; O5-C6-C8-S9 70° | 0.17 |
| 3 | O1-C2-O3-H10 -2°; O1-C2-C4-O5 169°; C2-C4-O5-C6 -69°; C4-O5-C6-O7 -3°; O5-C6-C8-S9 154° | 1.11 |
| 4 | O1-C2-O3-H10 3°; O1-C2-C4-O5 -167°; C2-C4-O5-C6 70°; C4-O5-C6-O7 2°; O5-C6-C8-S9 79° | 1.16 |
| 5 | O1-C2-O3-H10 2°; O1-C2-C4-O5 -172°; C2-C4-O5-C6 73°; C4-O5-C6-O7 -1°; O5-C6-C8-S9 -71° | 1.17 |

15
O=C(O)COC(=O)CS conformer 1, 0.00 kcal/mol
O -0.666 -0.344 2.038
C 0.522 -0.436 1.916
O 1.402 -0.279 2.920
C 1.250 -0.765 0.633
O 0.335 -0.885 -0.439
C -0.178 0.292 -0.861
O 0.198 1.359 -0.462
C -1.294 0.052 -1.841
S -1.519 1.402 -3.014
H 0.889 -0.077 3.712
H 1.739 -1.730 0.734
H 1.995 0.004 0.439
H -1.095 -0.852 -2.410
H -2.197 -0.116 -1.255
H -1.381 2.377 -2.109

15
O=C(O)COC(=O)CS conformer 2, 0.17 kcal/mol
O -1.033 -1.885 0.865
C -1.403 -1.509 -0.210
O -2.532 -1.924 -0.811
C -0.674 -0.529 -1.100
O 0.495 -0.050 -0.465
C 0.263 0.856 0.512
O -0.829 1.273 0.783
C 1.547 1.262 1.177
S 2.597 2.252 0.078
H -2.954 -2.549 -0.209
H -0.353 -1.037 -2.005
H -1.349 0.285 -1.357
H 1.304 1.897 2.022
H 2.084 0.382 1.520
H 2.837 1.276 -0.803

15
O=C(O)COC(=O)CS conformer 3, 1.11 kcal/mol
O -2.749 0.575 -1.691
C -2.010 0.219 -0.816
O -1.966 0.773 0.405
C -1.068 -0.953 -0.974
O -0.099 -1.064 0.060
C 0.828 -0.084 0.052
O 0.872 0.776 -0.785
C 1.722 -0.197 1.257
S 3.355 0.526 1.005
H -2.604 1.499 0.395
H -1.654 -1.866 -0.931
H -0.596 -0.866 -1.949
H 1.202 0.286 2.084
H 1.858 -1.243 1.517
H 2.910 1.617 0.372

15
O=C(O)COC(=O)CS conformer 4, 1.16 kcal/mol
O -2.542 1.605 1.140
C -1.655 0.823 0.935
O -1.841 -0.454 0.577
C -0.197 1.181 1.120
O 0.707 0.238 0.563
C 0.714 0.212 -0.789
O 0.047 0.946 -1.465
C 1.642 -0.855 -1.292
S 0.856 -2.488 -1.200
H -2.794 -0.574 0.477
H 0.014 1.201 2.186
H -0.047 2.170 0.696
H 2.571 -0.851 -0.730
H 1.840 -0.673 -2.344
H 0.684 -2.481 0.126